# Computed isomers (gas phase, 298.15 K, from a machine-learned potential, ±0.9 kJ/mol)

## C12H14O2S

isomer	enthalpy above the lowest of these (kJ/mol)
C=C[C@H](OC/C=C\c1cccs1)C(C)=O	9.3
C=C[C@H](OC/C=C/c1cccs1)C(C)=O	0.0

## C5H7BrO2

isomer	enthalpy above the lowest of these (kJ/mol)
COC(=O)C/C=C/Br	5.2
COC(=O)C/C=C\Br	0.0